# Calculated heats of reaction (isolated molecules, 298.15 K, from a machine-learned potential, ±0.7 kcal/mol)

| reaction | reaction enthalpy (kcal/mol) | ΔG (kcal/mol) | log10 K |
| --- | --- | --- | --- |
| CSc1c[nH]c(CO)n1 + nitric acid, O[N+](=O)[O-] = CSc1nc(CO)[nH]c1[N+](=O)[O-] + water, O | -30.4 | -28.8 | 21.1 |
| CSc1c[nH]c(CO)n1 + methane, C = methanol, CO + CSc1c[nH]c(C)n1 | 4.8 | 2.3 | -1.7 |
| CSc1c[nH]c(Cl)n1 + chlorine, ClCl = CSc1nc(Cl)[nH]c1Cl + hydrogen chloride, Cl | -25.1 | -24.6 | 18.0 |
| CSc1c[nH]c(Cl)n1 + nitric acid, O[N+](=O)[O-] = CSc1nc(Cl)[nH]c1[N+](=O)[O-] + water, O | -28.9 | -27.1 | 19.8 |
| CSc1c[nH]c(N(C)C)n1 + nitric acid, O[N+](=O)[O-] = CSc1nc(N(C)C)[nH]c1[N+](=O)[O-] + water, O | -33.4 | -31.7 | 23.2 |
| CSc1c[nH]c(N(C)C)n1 + hydrogen peroxide, OO = CN(C)c1nc(S(C)=O)c[nH]1 + water, O | -51.1 | -49.4 | 36.2 |
| CSc1c[nH]c(OC(C)=O)n1 + chlorine, ClCl = CSc1c[nH]c(OC(=O)CCl)n1 + hydrogen chloride, Cl | -21.1 | -20.2 | 14.8 |
| CSc1c[nH]c(OC(C)=O)n1 + hydrogen peroxide, OO = CC(=O)Oc1nc(S(C)=O)c[nH]1 + water, O | -50.6 | -48.9 | 35.8 |
| CSc1nc(-c2ccccc2)c[nH]1 + hydrogen peroxide, OO = CS(=O)c1nc(-c2ccccc2)c[nH]1 + water, O | -50.1 | -48.3 | 35.4 |
| CSc1nc(-c2ccccc2)c[nH]1 + chlorine, ClCl = CSc1nc(-c2ccccc2)c(Cl)[nH]1 + hydrogen chloride, Cl | -25.6 | -25.0 | 18.3 |
| CSc1nc(C#N)c[nH]1 + nitric acid, O[N+](=O)[O-] = CSc1nc(C#N)c([N+](=O)[O-])[nH]1 + water, O | -23.3 | -21.9 | 16.0 |
| CSc1nc(C#N)c[nH]1 + water, O = CSc1nc(C(N)=O)c[nH]1 | -22.6 | -11.5 | 8.4 |
| CSc1nc(C(C)(C)C)c[nH]1 + chlorine, ClCl = CSc1nc(C(C)(C)C)c(Cl)[nH]1 + hydrogen chloride, Cl | -24.6 | -23.9 | 17.5 |
| CSc1nc(C(C)(C)C)c[nH]1 + nitric acid, O[N+](=O)[O-] = CSc1nc(C(C)(C)C)c([N+](=O)[O-])[nH]1 + water, O | -27.5 | -25.4 | 18.6 |
| CSc1nc(C(C)C)c[nH]1 + methane, C = propane, CCC + CSc1nc(C)c[nH]1 | 4.4 | 2.2 | -1.6 |
| CSc1nc(C(C)C)c[nH]1 + chlorine, ClCl = CSc1nc(C(C)CCl)c[nH]1 + hydrogen chloride, Cl | -29.3 | -28.7 | 21.0 |
| CSc1nc(C(F)(F)F)c[nH]1 + chlorine, ClCl = FC(F)(F)c1c[nH]c(SCCl)n1 + hydrogen chloride, Cl | -25.4 | -24.4 | 17.9 |
| CSc1nc(C(F)(F)F)c[nH]1 + hydrogen peroxide, OO = CS(=O)c1nc(C(F)(F)F)c[nH]1 + water, O | -49.3 | -47.5 | 34.8 |
| CSc1nc(C(N)=O)c[nH]1 + chlorine, ClCl = NC(=O)c1c[nH]c(SCCl)n1 + hydrogen chloride, Cl | -26.1 | -25.0 | 18.3 |
| CSc1nc(C(N)=O)c[nH]1 + chlorine, ClCl = CSc1nc(C(N)=O)c(Cl)[nH]1 + hydrogen chloride, Cl | -24.2 | -23.8 | 17.5 |
| CSc1nc(CN)c[nH]1 + nitric acid, O[N+](=O)[O-] = CSc1nc(CN)c([N+](=O)[O-])[nH]1 + water, O | -29.8 | -27.9 | 20.4 |
| CSc1nc(CN)c[nH]1 + chlorine, ClCl = NCc1c[nH]c(SCCl)n1 + hydrogen chloride, Cl | -26.3 | -25.4 | 18.6 |
| CSc1nc(Cc2ccccc2)c[nH]1 + chlorine, ClCl = ClCSc1nc(Cc2ccccc2)c[nH]1 + hydrogen chloride, Cl | -26.5 | -25.4 | 18.6 |
| CSc1nc(Cc2ccccc2)c[nH]1 + nitric acid, O[N+](=O)[O-] = CSc1nc(Cc2ccccc2[N+](=O)[O-])c[nH]1 + water, O | -29.1 | -26.9 | 19.7 |